# Tautomers, computed (isolated molecules, 298.15 K, ±1.2 to 4 kJ/mol)

tautomer A: tautomer B | ΔH (A to B) (kJ/mol) | ΔG (A to B) (kJ/mol)
OC=C1N=CC(C(F)(F)F)=N1: O=Cc1nc(C(F)(F)F)c[nH]1 | -72.8 | -73.5
O=Cc1ncc(C(F)(F)F)[nH]1: O=Cc1nc(C(F)(F)F)c[nH]1 | -11.6 | -11.7
O=CC1N=CC(C(F)(F)F)=N1: O=Cc1nc(C(F)(F)F)c[nH]1 | -115.9 | -113.4
CC(C=N)C1CCC1: CC(=CN)C1CCC1 | 5.7 | 2.7
CN(CF)C(=O)CC(=N)O: CN(CF)C(=O)CC(N)=O | -54.0 | -56.9
CN(CF)C(=O)C=C(N)O: CN(CF)C(=O)CC(N)=O | -28.4 | -34.1
CN(CF)C(O)=CC(N)=O: CN(CF)C(=O)CC(N)=O | -26.3 | -31.4
CN(CF)C(O)=CC(=N)O: CN(CF)C(=O)CC(N)=O | -88.9 | -93.8
CP(C)NC(=C(O)O)c1ccc([N+](=O)[O-])cc1: CP(C)NC(C(=O)O)c1ccc([N+](=O)[O-])cc1 | -67.4 | -71.3
C=C(O)Nc1cccc(CC(=O)O)c1: CC(=O)Nc1cccc(CC(=O)O)c1 | -99.9 | -102.5
CC(O)=Nc1cccc(C=C(O)O)c1: CC(=O)Nc1cccc(CC(=O)O)c1 | -131.8 | -133.9
CC(O)=Nc1cccc(CC(=O)O)c1: CC(=O)Nc1cccc(CC(=O)O)c1 | -39.3 | -42.4
CC(=O)Nc1cccc(C=C(O)O)c1: CC(=O)Nc1cccc(CC(=O)O)c1 | -88.6 | -89.0
CC(C)=C1C=NC(OC=O)=C(SCNS(=O)(=O)c2ccccc2)N1: CC(C)c1cnc(OC=O)c(SCNS(=O)(=O)c2ccccc2)n1 | -114.5 | -111.0
N#Cc1ccc(-c2cc(O)[nH]c2O)cc1: N#Cc1ccc(C2CC(=O)NC2=O)cc1 | -126.6 | -123.4
N#Cc1ccc(C2C=C(O)NC2=O)cc1: N#Cc1ccc(C2CC(=O)NC2=O)cc1 | -93.4 | -92.0
N#Cc1ccc(C2=C(O)NC(=O)C2)cc1: N#Cc1ccc(C2CC(=O)NC2=O)cc1 | -74.6 | -73.7
N#Cc1ccc(C2CC(=O)N=C2O)cc1: N#Cc1ccc(C2CC(=O)NC2=O)cc1 | -65.3 | -65.8
CC=CC(=N)O: CC=CC(N)=O | -45.0 | -50.5